Bonds broken and formed (calculated, gas phase, 298.15 K, bond dissociation enthalpies in kJ/mol, ±2 kJ/mol)

NC(O)CC1CC1 + F (hydrogen fluoride) → NC(O)CF + C1CC1 (cyclopropane)
Broken: C-C in NC(O)CC1CC1 417.6, F-H in F (hydrogen fluoride) 570.3
Formed: C-F in NC(O)CF 477.8, C-H in C1CC1 (cyclopropane) 454.7
ΔH = 987.9 - 932.5 = 55.4 kJ/mol

NC(O)CCCO + OO (hydrogen peroxide) → NC(O)CCO + OCO
Broken: C-C in NC(O)CCCO 367.4, O-O in OO (hydrogen peroxide) 209.5
Formed: C-O in NC(O)CCO 404.7, C-O in OCO 412.8
ΔH = 576.9 - 817.5 = -240.6 kJ/mol

NC(O)CS + Br (hydrogen bromide) → NBr + OCCS
Broken: N-C in NC(O)CS 367.9, Br-H in Br (hydrogen bromide) 364.7
Formed: N-Br in NBr 217.8, C-H in OCCS 393.9
ΔH = 732.6 - 611.7 = 120.9 kJ/mol

NC(O)Cc1ccc(C(F)(F)F)cc1 + [H][H] (hydrogen) → OCCc1ccc(C(F)(F)F)cc1 + N (ammonia)
Broken: C-N in NC(O)Cc1ccc(C(F)(F)F)cc1 373.8, H-H in [H][H] (hydrogen) 435.4
Formed: C-H in OCCc1ccc(C(F)(F)F)cc1 399.6, N-H in N (ammonia) 448.6
ΔH = 809.2 - 848.2 = -39.0 kJ/mol

NC(O)Cc1ccc(Cl)cc1 + ClCl (chlorine) → NC(O)CCl + Clc1ccc(Cl)cc1
Broken: C-C in NC(O)Cc1ccc(Cl)cc1 440.7, Cl-Cl in ClCl (chlorine) 242.0
Formed: C-Cl in NC(O)CCl 362.6, C-Cl in Clc1ccc(Cl)cc1 405.5
ΔH = 682.7 - 768.1 = -85.4 kJ/mol